## Conformers (computed, gas phase, atoms numbered as in the SMILES, hydrogens last, ±0.1 kcal/mol)

### CN(O)[C@H]1SCC[C@@H](C(=O)CN)[C@@H](OC(F)(F)F)S1

conformer	shape	energy above the lowest (kcal/mol)
1	C1-N2-O3-H23 -126°; C1-N2-C4-S5 70°; C7-C8-C9-O10 -1°; C8-C9-C11-N12 -178°; C9-C11-N12-H32 67°	0.00
2	C1-N2-O3-H23 126°; C1-N2-C4-S5 60°; C7-C8-C9-O10 -104°; C8-C9-C11-N12 -178°; C9-C11-N12-H32 -66°	2.01
3	C1-N2-O3-H23 134°; C1-N2-C4-S5 60°; C7-C8-C9-O10 48°; C8-C9-C11-N12 -172°; C9-C11-N12-H32 -139°	2.65
4	C1-N2-O3-H23 135°; C1-N2-C4-S5 60°; C7-C8-C9-O10 37°; C8-C9-C11-N12 5°; C9-C11-N12-H32 160°	2.89

### N[C@H]1CCN(F)C1

conformer	shape	energy above the lowest (kcal/mol)
1	H8-N1-C2-C3 70°	0.00
2	H8-N1-C2-C3 -66°	2.27